Enthalpies of isomers (calculated, isolated molecules, 298.15 K, machine-learned potential, ±0.3 kcal/mol):

C11H8ClF3O2

isomer                            ΔH relative to the lowest isomer listed (kcal/mol)
O=C(/C=C/OC(F)(F)F)Cc1ccc(Cl)cc1  0.0
O=C(/C=C\OC(F)(F)F)Cc1ccc(Cl)cc1  1.5

C10H17N9

isomer                              ΔH relative to the lowest isomer listed (kcal/mol)
CN(C)CC(C)(C)c1nnn(/C=C/n2cnnn2)n1  0.2
CN(C)CC(C)(C)c1nnn(/C=C\n2cnnn2)n1  0.0